Calculated bond dissociation enthalpies of CC(=O)c1ncccc1C1CC1 (gas phase, 298.15 K, ±0.02 eV)

| bond | radicals formed | bond dissociation enthalpy (eV) |
| --- | --- | --- |
| C-C | [CH3] + O=[C]c1ncccc1C1CC1 | 3.766 |
| C-C | C[C]=O + [c]1ncccc1C1CC1 | 3.889 |
| C-H | [CH2]C(=O)c1ncccc1C1CC1 + [H] | 4.145 |
| C-H | CC(=O)c1ncccc1[C]1CC1 + [H] | 4.223 |
| C-H | CC(=O)c1n[c]ccc1C1CC1 + [H] | 4.668 |
| C-H | CC(=O)c1ncccc1C1[CH]C1 + [H] | 4.690 |
| C-H | CC(=O)c1ncc[c]c1C1CC1 + [H] | 4.826 |
| C-C | CC(=O)c1[c]cccn1 + [CH]1CC1 | 4.857 |
| C-H | CC(=O)c1nc[c]cc1C1CC1 + [H] | 4.903 |